A distorted molecule, computed positions (Å) and forces (eV/Å, ±0.009). Atoms in the order of the SMILES, hydrogens last

Cc1ccc(C[C@@H](F)[C@H]2CO2)cc1

Energy above the relaxed shape: 11.18 eV

atom x y z Fx Fy Fz
C1 -1.82 0.56 3.61 -3.68 -1.85 -3.47
C2 -0.99 0.39 2.28 -1.67 6.02 3.57
C3 -0.65 1.65 1.67 -2.71 -4.59 3.07
C4 0.06 1.59 0.62 7.70 3.56 -7.95
C5 0.93 0.37 0.03 -11.86 4.55 13.47
C6 1.74 0.56 -0.93 7.70 -1.46 -9.50
C7 0.82 0.38 -2.39 -1.51 -3.85 7.20
F8 1.61 0.41 -3.33 5.06 0.26 -6.31
C9 0.13 -1.13 -2.30 -2.35 8.89 4.49
C10 0.10 -1.86 -3.43 4.00 0.48 -4.15
O11 1.11 -2.05 -2.28 -0.96 -2.48 -0.12
C12 0.36 -0.56 0.96 14.08 -5.53 -15.51
C13 -0.42 -0.74 1.83 -11.91 -1.30 13.95
H14 -1.29 0.73 4.57 -0.61 -0.06 -0.88
H15 -2.96 1.14 3.37 3.79 -0.73 1.03
H16 -2.27 -0.46 3.42 0.22 0.37 2.07
H17 -1.13 2.51 1.89 -1.26 2.52 1.26
H18 0.38 2.79 0.23 -0.83 -3.52 0.37
H19 2.54 -0.29 -0.85 -1.26 0.78 -0.97
H20 2.48 1.44 -1.15 -2.02 -0.69 1.00
H21 0.20 1.19 -2.42 -2.11 1.73 0.23
H22 -0.83 -0.83 -1.58 2.39 -2.19 -1.22
H23 -0.66 -2.49 -3.73 -1.21 -2.01 0.07
H24 0.76 -1.45 -4.28 -1.42 -0.69 1.00
H25 0.69 -1.63 0.67 0.64 0.99 -0.12
H26 -0.83 -1.59 2.58 1.81 0.80 -2.61